Computed conformers (gas phase, atoms numbered as in the SMILES, hydrogens last, ±0.004 eV)

CC(C)OB(O)S[C@@H]1CCC[C@@H]2CSCN[C@]21Cl

| conformer | shape | energy above the lowest (eV) |
| --- | --- | --- |
| 1 | C1-C2-O4-B5 150°; C2-O4-B5-O6 178°; O4-B5-O6-H26 -3°; O4-B5-S7-C8 171°; B5-S7-C8-C9 42°; S7 on C8 equatorial; C13 on C12 equatorial; N16 on C17 equatorial; Cl18 on C17 axial; C11 on C12 equatorial; Cl18 on C17 axial; C8 on C17 equatorial | 0.000 |
| 2 | C1-C2-O4-B5 -151°; C2-O4-B5-O6 -179°; O4-B5-O6-H26 -3°; O4-B5-S7-C8 170°; B5-S7-C8-C9 42°; S7 on C8 equatorial; C13 on C12 equatorial; N16 on C17 equatorial; Cl18 on C17 axial; C11 on C12 equatorial; Cl18 on C17 axial; C8 on C17 equatorial | 0.002 |
| 3 | C1-C2-O4-B5 -154°; C2-O4-B5-O6 2°; O4-B5-O6-H26 179°; O4-B5-S7-C8 1°; B5-S7-C8-C9 -107° | 0.141 |
| 4 | C1-C2-O4-B5 152°; C2-O4-B5-O6 -3°; O4-B5-O6-H26 179°; O4-B5-S7-C8 -3°; B5-S7-C8-C9 -78° | 0.187 |

CC(C)OB(O)c1ncc(SC[C@@H](O)Br)cn1

| conformer | shape | energy above the lowest (eV) |
| --- | --- | --- |
| 1 | C1-C2-O4-B5 -86°; C2-O4-B5-O6 0°; O4-B5-O6-H25 -179°; O4-B5-C7-N8 178°; C9-C10-S11-C12 -116°; hydrogen bond O6-H···N8 2.22 Å | 0.000 |
| 2 | C1-C2-O4-B5 129°; C2-O4-B5-O6 0°; O4-B5-O6-H25 -179°; O4-B5-C7-N8 178°; C9-C10-S11-C12 66°; hydrogen bond O6-H···N8 2.19 Å | 0.030 |
| 3 | C1-C2-O4-B5 -125°; C2-O4-B5-O6 0°; O4-B5-O6-H25 180°; O4-B5-C7-N8 0°; C9-C10-S11-C12 76°; hydrogen bond O6-H···N17 2.20 Å | 0.047 |
| 4 | C1-C2-O4-B5 86°; C2-O4-B5-O6 180°; O4-B5-O6-H25 -179°; O4-B5-C7-N8 178°; C9-C10-S11-C12 -106°; hydrogen bond O6-H···N8 2.13 Å | 0.131 |
| 5 | C1-C2-O4-B5 136°; C2-O4-B5-O6 -178°; O4-B5-O6-H25 1°; O4-B5-C7-N8 53°; C9-C10-S11-C12 107° | 0.163 |

CC(C)OB(O)c1nccc(OC(F)(F)F)c1CO

| conformer | shape | energy above the lowest (eV) |
| --- | --- | --- |
| 1 | C1-C2-O4-B5 -63°; C2-O4-B5-O6 -1°; O4-B5-O6-H27 -180°; O4-B5-C7-N8 178°; C10-C11-O12-C13 6°; hydrogen bond O6-H···N8 2.03 Å | 0.000 |
| 2 | C1-C2-O4-B5 -83°; C2-O4-B5-O6 -178°; O4-B5-O6-H27 0°; O4-B5-C7-N8 56°; C10-C11-O12-C13 -2°; hydrogen bond O19-H···O6 2.06 Å | 0.107 |
| 3 | C1-C2-O4-B5 151°; C2-O4-B5-O6 3°; O4-B5-O6-H27 2°; O4-B5-C7-N8 42°; C10-C11-O12-C13 -1°; hydrogen bond O19-H···O6 2.09 Å | 0.164 |
| 4 | C1-C2-O4-B5 -63°; C2-O4-B5-O6 -3°; O4-B5-O6-H27 1°; O4-B5-C7-N8 -55°; C10-C11-O12-C13 -5° | 0.351 |

CC(C)OB(O)c1nccnc1C(N)=O

| conformer | shape | energy above the lowest (eV) |
| --- | --- | --- |
| 1 | C1-C2-O4-B5 101°; C2-O4-B5-O6 176°; O4-B5-O6-H23 -7°; O4-B5-C7-N8 -83°; N11-C12-C13-N14 -5° | 0.000 |
| 2 | C1-C2-O4-B5 -84°; C2-O4-B5-O6 -8°; O4-B5-O6-H23 -179°; O4-B5-C7-N8 92°; N11-C12-C13-N14 -6° | 0.021 |
| 3 | C1-C2-O4-B5 -68°; C2-O4-B5-O6 10°; O4-B5-O6-H23 179°; O4-B5-C7-N8 -96°; N11-C12-C13-N14 8° | 0.104 |
| 4 | C1-C2-O4-B5 109°; C2-O4-B5-O6 173°; O4-B5-O6-H23 -165°; O4-B5-C7-N8 -38°; N11-C12-C13-N14 23°; hydrogen bond O6-H···O15 1.75 Å | 0.154 |
| 5 | C1-C2-O4-B5 103°; C2-O4-B5-O6 -170°; O4-B5-O6-H23 8°; O4-B5-C7-N8 82°; N11-C12-C13-N14 4° | 0.157 |

CC(C)OB(O)c1ncno1

| conformer | shape | energy above the lowest (eV) |
| --- | --- | --- |
| 1 | C1-C2-O4-B5 -86°; C2-O4-B5-O6 179°; O4-B5-O6-H19 179°; O4-B5-C7-N8 -178° | 0.000 |
| 2 | C1-C2-O4-B5 -64°; C2-O4-B5-O6 0°; O4-B5-O6-H19 180°; O4-B5-C7-N8 -1° | 0.050 |
| 3 | C1-C2-O4-B5 -82°; C2-O4-B5-O6 -1°; O4-B5-O6-H19 0°; O4-B5-C7-N8 179° | 0.125 |
| 4 | C1-C2-O4-B5 -154°; C2-O4-B5-O6 1°; O4-B5-O6-H19 -1°; O4-B5-C7-N8 0° | 0.127 |
| 5 | C1-C2-O4-B5 -64°; C2-O4-B5-O6 -1°; O4-B5-O6-H19 0°; O4-B5-C7-N8 -179° | 0.226 |

CC(C)OB(OC(=O)O)[C@@H]1CCCN(/C=N/O)[C@@H]1Sc1ncns1

| conformer | shape | energy above the lowest (eV) |
| --- | --- | --- |
| 1 | C1-C2-O4-B5 -80°; C2-O4-B5-O6 -6°; O4-B5-O6-C7 180°; B5-O6-C7-O8 17°; O6-C7-O9-H32 -178° | 0.000 |
| 2 | C1-C2-O4-B5 65°; C2-O4-B5-O6 -5°; O4-B5-O6-C7 -167°; B5-O6-C7-O8 9°; O6-C7-O9-H32 -179° | 0.081 |
| 3 | C1-C2-O4-B5 -93°; C2-O4-B5-O6 9°; O4-B5-O6-C7 -139°; B5-O6-C7-O8 25°; O6-C7-O9-H32 -177° | 0.253 |
| 4 | C1-C2-O4-B5 -153°; C2-O4-B5-O6 0°; O4-B5-O6-C7 150°; B5-O6-C7-O8 147°; O6-C7-O9-H32 -178° | 0.257 |
| 5 | C1-C2-O4-B5 90°; C2-O4-B5-O6 -177°; O4-B5-O6-C7 1°; B5-O6-C7-O8 -177°; O6-C7-O9-H32 -2°; hydrogen bond O9-H···O4 1.73 Å | 0.388 |